**Calculated tautomers (isolated molecules, 298.15 K, from a machine-learned potential, ±0.6 kcal/mol)**

| tautomer A | tautomer B | ΔH (A to B) (kcal/mol) | ΔG (A to B) (kcal/mol) |
| --- | --- | --- | --- |
| NCCOC(S)=COC(F)(F)F | NCCOC(=S)COC(F)(F)F | -14.6 | -13.6 |
| NCCOC(S)=COc1ccccc1 | NCCOC(=S)COc1ccccc1 | -12.5 | -12.1 |